# Bond dissociation enthalpies (computed, gas phase, 298.15 K, ±0.02 eV)

## OB(O)Cc1nc(C(F)F)no1

| bond | radicals formed | bond dissociation enthalpy (eV) |
| --- | --- | --- |
| B-O | hydroxyl radical ([OH]) + O[B]Cc1nc(C(F)F)no1 | 6.565 |
| C-B | O[B]O + [CH2]c1nc(C(F)F)no1 | 4.372 |
| C-C | [CH2]B(O)O + FC(F)c1n[c]on1 | 5.041 |
| C-C | OB(O)Cc1n[c]no1 + F[CH]F | 4.751 |
| C-F | OB(O)Cc1nc([CH]F)no1 + fluorine atom ([F]) | 4.731 |
| O-H | [O]B(O)Cc1nc(C(F)F)no1 + hydrogen atom ([H]) | 5.109 |
| C-H | OB(O)[CH]c1nc(C(F)F)no1 + hydrogen atom ([H]) | 3.886 |
| C-H | OB(O)Cc1nc([C](F)F)no1 + hydrogen atom ([H]) | 4.488 |

## C=CC1CC(S(C)(=O)=O)OC1=O

| bond | radicals formed | bond dissociation enthalpy (eV) |
| --- | --- | --- |
| C-C | vinyl radical ([CH]=C) + CS(=O)(=O)C1C[CH]C(=O)O1 | 4.139 |
| C-S | C=CC1C[CH]OC1=O + C[S](=O)=O | 2.995 |
| C-S | C=CC1CC([S](=O)=O)OC1=O + methyl radical ([CH3]) | 3.166 |
| C-H | [CH]=CC1CC(S(C)(=O)=O)OC1=O + hydrogen atom ([H]) | 4.855 |
| C-H | C=[C]C1CC(S(C)(=O)=O)OC1=O + hydrogen atom ([H]) | 4.727 |
| C-H | C=C[C]1CC(S(C)(=O)=O)OC1=O + hydrogen atom ([H]) | 3.474 |
| C-H | C=CC1[CH]C(S(C)(=O)=O)OC1=O + hydrogen atom ([H]) | 4.315 |
| C-H | C=CC1C[C](S(C)(=O)=O)OC1=O + hydrogen atom ([H]) | 4.305 |
| C-H | [CH2]S(=O)(=O)C1CC(C=C)C(=O)O1 + hydrogen atom ([H]) | 4.549 |

## Nc1cccc2cc(-c3ccccc3)[nH]c12

| bond | radicals formed | bond dissociation enthalpy (eV) |
| --- | --- | --- |
| C-N | amino radical ([NH2]) + [c]1cccc2cc(-c3ccccc3)[nH]c12 | 4.487 |
| C-C | Nc1cccc2c[c][nH]c12 + phenyl radical ([c]1ccccc1) | 5.453 |
| N-H | [NH]c1cccc2cc(-c3ccccc3)[nH]c12 + hydrogen atom ([H]) | 3.638 |
| C-H | Nc1[c]ccc2cc(-c3ccccc3)[nH]c12 + hydrogen atom ([H]) | 4.921 |
| C-H | Nc1c[c]cc2cc(-c3ccccc3)[nH]c12 + hydrogen atom ([H]) | 4.890 |
| C-H | Nc1cc[c]c2cc(-c3ccccc3)[nH]c12 + hydrogen atom ([H]) | 4.919 |
| C-H | Nc1cccc2[c]c(-c3ccccc3)[nH]c12 + hydrogen atom ([H]) | 5.155 |
| C-H | Nc1cccc2cc(-c3[c]cccc3)[nH]c12 + hydrogen atom ([H]) | 4.884 |
| C-H | Nc1cccc2cc(-c3c[c]ccc3)[nH]c12 + hydrogen atom ([H]) | 4.864 |
| C-H | Nc1cccc2cc(-c3cc[c]cc3)[nH]c12 + hydrogen atom ([H]) | 4.901 |
| N-H | Nc1cccc2c1[N]C(c1ccccc1)=C2 + hydrogen atom ([H]) | 3.678 |

## NCCN=CCS

| bond | radicals formed | bond dissociation enthalpy (eV) |
| --- | --- | --- |
| C-N | amino radical ([NH2]) + [CH2]CN=CCS | 3.775 |
| C-C | [CH2]N + [CH2]N=CCS | 3.106 |
| C-N | [CH2]CN + [N]=CCS | 3.365 |
| C-C | [CH]=NCCN + [CH2]S | 3.660 |
| C-S | [CH2]C=NCCN + sulfanyl radical ([SH]) | 2.760 |
| N-H | [NH]CCN=CCS + hydrogen atom ([H]) | 4.343 |
| C-H | N[CH]CN=CCS + hydrogen atom ([H]) | 4.023 |
| C-H | NC[CH]N=CCS + hydrogen atom ([H]) | 3.760 |
| C-H | NCCN=[C]CS + hydrogen atom ([H]) | 4.219 |
| C-H | NCCN=C[CH]S + hydrogen atom ([H]) | 3.644 |
| S-H | NCCN=CC[S] + hydrogen atom ([H]) | 3.818 |